Computed bonds broken and formed (isolated molecules, 298.15 K, bond dissociation enthalpies in kcal/mol, ±0.7 kcal/mol)

O=C(CCC(=O)C(F)F)c1ccc(Cl)cc1 + ClCl -> O=C(CCC(=O)C(F)F)c1ccc(Cl)c(Cl)c1 + Cl; broken C-H in O=C(CCC(=O)C(F)F)c1ccc(Cl)cc1 114.6, Cl-Cl in ClCl 57.8; formed C-Cl in O=C(CCC(=O)C(F)F)c1ccc(Cl)c(Cl)c1 96.2, H-Cl in Cl 103.0; ΔH 172.4 - 199.2 = -26.8 kcal/mol